## Computed proton affinities (isolated molecules, 298.15 K, from a machine-learned potential, ±0.02 eV)

### C=CCC(N)(O)CC(=O)O

ion formed: atom | proton affinity (eV)
C=CCC([NH3+])(O)CC(=O)O: N | 9.666

### O=C(O)CC(=O)CC1CC1

O=C(O)CC(=[OH+])CC1CC1: O | 8.982

### O=CN1CC(Cc2ccccc2)CC1=O

O=CN1CC(Cc2ccccc2)CC1=[OH+]: O | 9.148
O=C1CC(Cc2ccccc2)CN1C=[OH+]: O | 9.129

### NC(=O)C1CC(C=O)OC1=O

NC(=[OH+])C1CC(C=O)OC1=O: O | 9.000
NC(=O)C1CC(C=O)[OH+]C1=O: O | 7.982

### O=P(O)(O)c1cccc(CO)c1

OCc1cccc(P(O)(O)=[OH+])c1: O | 9.231
O=P(O)(O)c1cccc(C[OH2+])c1: O | 8.224
O=P(O)([OH2+])c1cccc(CO)c1: O | 7.829

### C=CC=C(OC)C(=O)c1ccco1

C=CC=C(OC)C(=[OH+])c1ccco1: O | 9.466

### CN(C)c1cc([N+](=O)[O-])ccn1

CN(C)c1cc([N+](=O)[O-])cc[nH+]1: N | 9.598
C[NH+](C)c1cc([N+](=O)[O-])ccn1: N | 9.224

### NCCC=CC[N+](=O)[O-]

[NH3+]CCC=CC[N+](=O)[O-]: N | 9.792

### O=C(Oc1cccnc1)C(=Cc1ccon1)n1nccn1

O=C(Oc1ccc[nH+]c1)C(=Cc1ccon1)n1nccn1: N | 9.876
O=C(Oc1cccnc1)C(=Cc1cco[nH+]1)n1nccn1: N | 9.311
O=C(Oc1cccnc1)C(=Cc1ccon1)n1ncc[nH+]1: N | 9.220

### OCc1cnc(O)cn1

OCc1cnc(O)c[nH+]1: N | 9.458
OCc1c[nH+]c(O)cn1: N | 9.166
OCc1cnc([OH2+])cn1: O | 7.411